# Enthalpies of isomers, computed (isolated molecules, 298.15 K, machine-learned potential, ±0.012 eV)

## C8H8F2N6O3S2

isomer: ΔH relative to the lowest isomer listed (eV)
- N#Cn1cc(N(C(F)F)S(=O)(=O)[C@@H]2S[C@@H]2CC(N)=O)nn1: 0.129
- N#Cn1cc(N(C(F)F)S(=O)(=O)[C@@H]2S[C@H]2CC(N)=O)nn1: 0.000

## C13H22N3O2PS

- CCOc1nnccc1S[C@@H]1CNC[C@H](OP(C)C)C1: 0.070
- CCOc1nnccc1S[C@@H]1CNC[C@@H](OP(C)C)C1: 0.000

## C11H17N3O2S

- O[C@@H]([C@@H]1CS[C@H]2CCCOC[C@H]12)n1ccnn1: 0.045
- O[C@@H]([C@@H]1CS[C@@H]2CCCOC[C@H]12)n1ccnn1: 0.028
- O[C@@H]([C@@H]1CS[C@H]2CCCOC[C@@H]12)n1ccnn1: 0.014
- O[C@@H]([C@@H]1CS[C@@H]2CCCOC[C@@H]12)n1ccnn1: 0.000

## C10H18BrN3O3

- C[C@@H](CO)C[C@H](NN)c1ncoc1[C@@H](Br)CO: 0.031
- C[C@@H](CO)C[C@H](NN)c1ncoc1[C@H](Br)CO: 0.022
- C[C@@H](CO)C[C@@H](NN)c1ncoc1[C@@H](Br)CO: 0.009
- C[C@@H](CO)C[C@@H](NN)c1ncoc1[C@H](Br)CO: 0.000

## C12H17NO2

- C#C[C@@H]1CC[C@H](C(C)=O)[C@@H](NC(C)=O)C1: 0.007
- C#C[C@@H]1CC[C@@H](C(C)=O)[C@H](NC(C)=O)C1: 0.002
- C#C[C@@H]1CC[C@@H](C(C)=O)[C@@H](NC(C)=O)C1: 0.002
- C#C[C@@H]1CC[C@H](C(C)=O)[C@H](NC(C)=O)C1: 0.000

## C8H6F3N

- N#C[C@H]1C=C[C@@H](C(F)(F)F)C=C1: 0.020
- N#C[C@H]1C=C[C@H](C(F)(F)F)C=C1: 0.000